Enthalpies of homolysis (calculated, gas phase, 298.15 K, ±0.02 eV):

CS(=O)(=O)OC=CCS

bond	radicals formed	enthalpy of homolysis (eV)
C-H	CS(=O)(=O)O[C]=CCS + [H]	4.866
C-H	CS(=O)(=O)OC=[C]CS + [H]	4.866
C-H	[CH2]S(=O)(=O)OC=CCS + [H]	4.544
C-O	CS([O])(=O)=O + [CH]=CCS	4.303
C-C	[CH]=COS(C)(=O)=O + [CH2]S	4.277
S-H	CS(=O)(=O)OC=CC[S] + [H]	3.788
C-H	CS(=O)(=O)OC=C[CH]S + [H]	3.561
C-S	[CH3] + O=[S](=O)OC=CCS	3.436
C-S	[CH2]C=COS(C)(=O)=O + [SH]	2.619
O-S	C[S](=O)=O + [O]C=CCS	2.334

CS(=O)CC=CCl

bond	radicals formed	enthalpy of homolysis (eV)
C-H	CS(=O)C[C]=CCl + [H]	4.785
C-H	CS(=O)CC=[C]Cl + [H]	4.755
C-C	[CH2]S(C)=O + [CH]=CCl	4.481
C-H	[CH2]S(=O)CC=CCl + [H]	4.414
C-Cl	[CH]=CCS(C)=O + [Cl]	4.162
C-H	CS(=O)[CH]C=CCl + [H]	3.686
C-S	[CH3] + O=[S]CC=CCl	2.419
C-S	C[S]=O + [CH2]C=CCl	1.705